Relaxed molecules, calculated positions (Å). Atoms in the order of the SMILES, hydrogens last

**O=C1OC[C@@H](O)[C@H]1CCO**

Double bond: O1=C2

Angles: O1–C2–O3 123°, O1–C2–C7 128°, O3–C2–C7 110°, C2–O3–C4 110°, O3–C4–C5 107°, C4–C5–O6 108°, C4–C5–C7 102°, O6–C5–C7 113°, C2–C7–C5 103°, C2–C7–C8 111°, C5–C7–C8 118°, C7–C8–C9 114°, C8–C9–O10 108°

atom x y z
O1 -2.193 0.680 1.904
C2 -1.039 0.754 1.598
O3 -0.066 1.056 2.485
C4 1.215 1.071 1.835
C5 1.048 0.303 0.533
O6 1.332 -1.054 0.791
C7 -0.431 0.548 0.220
C8 -1.185 -0.517 -0.561
C9 -0.697 -0.704 -1.979
O10 0.625 -1.248 -1.930
H11 1.501 2.108 1.661
H12 1.932 0.587 2.492
H13 1.704 0.693 -0.245
H14 1.264 -1.506 -0.058
H15 -0.519 1.512 -0.295
H16 -1.123 -1.468 -0.031
H17 -2.238 -0.235 -0.581
H18 -0.688 0.251 -2.511
H19 -1.361 -1.389 -2.509
H20 0.917 -1.447 -2.820

**C#C[C@@H]1C[C@@H]1/C=C\[SiH3]**

Double bond: C6=C7
Triple bond: C1#C2

Angles: C1–C2–C3 180°, C2–C3–C4 120°, C2–C3–C5 120°, C4–C3–C5 60°, C3–C4–C5 61°, C3–C5–C4 59°, C3–C5–C6 119°, C4–C5–C6 119°, C5–C6–C7 126°, C6–C7–Si8 129°

atom x y z
C1 -1.860 -2.813 -0.877
C2 -0.819 -2.209 -0.969
C3 0.419 -1.485 -1.071
C4 1.396 -1.514 0.072
C5 0.649 -0.240 -0.218
C6 -0.400 0.199 0.714
C7 -0.696 1.468 1.036
Si8 0.086 3.032 0.420
H9 -2.773 -3.346 -0.801
H10 0.840 -1.443 -2.065
H11 2.447 -1.553 -0.166
H12 1.093 -2.068 0.949
H13 1.211 0.539 -0.711
H14 -0.972 -0.607 1.165
H15 -1.501 1.595 1.755
H16 1.008 2.789 -0.706
H17 0.841 3.692 1.505
H18 -0.969 3.963 -0.027

**CN(C)c1cc(C#N)no1**

Triple bond: C7#N8
Aromatic bonds: C4:C5, C4:O10, C5:C6, C6:N9, N9:O10

Angles: C1–N2–C3 116°, C1–N2–C4 116°, C3–N2–C4 118°, N2–C4–C5 133°, N2–C4–O10 117°, C5–C4–O10 110°, C4–C5–C6 102°, C5–C6–C7 127°, C5–C6–N9 114°, C7–C6–N9 119°, C6–C7–N8 177°, C6–N9–O10 104°, C4–O10–N9 110°

atom x y z
C1 -0.609 -0.536 -1.869
N2 -0.181 -0.994 -0.561
C3 0.752 -2.109 -0.550
C4 -0.031 -0.027 0.377
C5 -0.421 1.286 0.430
C6 -0.011 1.673 1.726
C7 -0.174 2.959 2.330
N8 -0.331 4.016 2.774
N9 0.584 0.715 2.400
O10 0.573 -0.376 1.525
H11 -1.489 0.094 -1.767
H12 -0.876 -1.403 -2.467
H13 0.175 0.025 -2.387
H14 0.338 -2.907 -1.161
H15 1.730 -1.826 -0.950
H16 0.879 -2.473 0.463
H17 -0.909 1.883 -0.315

**C=C[C@@H](O/C=C\Cl)c1ccncc1**

Double bonds: C1=C2, C5=C6
Aromatic bonds: C8:C9, C8:C13, C9:C10, C10:N11, N11:C12, C12:C13

Angles: C1–C2–C3 123°, C2–C3–O4 111°, C2–C3–C8 111°, O4–C3–C8 107°, C3–O4–C5 115°, O4–C5–C6 122°, C5–C6–Cl7 122°, C3–C8–C9 123°, C3–C8–C13 120°, C9–C8–C13 118°, C8–C9–C10 119°, C9–C10–N11 124°, C10–N11–C12 117°, N11–C12–C13 124°, C8–C13–C12 119°

atom x y z
C1 -0.553 -0.315 2.812
C2 -0.703 -0.532 1.507
C3 0.322 -0.137 0.487
O4 0.745 -1.270 -0.272
C5 1.462 -2.184 0.419
C6 1.919 -3.299 -0.148
Cl7 1.623 -3.678 -1.798
C8 -0.228 0.876 -0.485
C9 -0.343 0.620 -1.845
C10 -0.869 1.612 -2.667
N11 -1.271 2.808 -2.235
C12 -1.155 3.040 -0.924
C13 -0.650 2.119 -0.018
H14 -1.316 -0.596 3.522
H15 0.339 0.160 3.200
H16 -1.594 -1.008 1.114
H17 1.190 0.296 0.997
H18 1.659 -1.983 1.465
H19 2.498 -4.016 0.406
H20 -0.028 -0.327 -2.257
H21 -0.968 1.434 -3.730
H22 -1.483 4.014 -0.582
H23 -0.593 2.365 1.033